**Bond strengths of CC1(O)SCCCC1N (calculated, isolated molecules, 298.15 K, ±2 kJ/mol)**

bond,radicals formed,bond dissociation enthalpy (kJ/mol)
O-H,CC1([O])SCCCC1N + [H] (hydrogen atom),431.3
C-H,[CH2]C1(O)SCCCC1N + [H] (hydrogen atom),424.9
N-H,CC1(O)SCCCC1[NH] + [H] (hydrogen atom),423.8
C-H,CC1(O)SCC[CH]C1N + [H] (hydrogen atom),413.2
C-H,CC1(O)SC[CH]CC1N + [H] (hydrogen atom),410.1
C-H,CC1(O)S[CH]CCC1N + [H] (hydrogen atom),399.6
C-O,C[C]1SCCCC1N + [OH] (hydroxyl radical),390.1
C-H,CC1(O)SCCC[C]1N + [H] (hydrogen atom),388.5
C-N,CC1(O)[CH]CCCS1 + [NH2] (amino radical),362.4
C-C,[CH3] (methyl radical) + NC1CCCS[C]1O,349.7